# Reaction enthalpies from bond strengths (calculated, isolated molecules, 298.15 K, bond dissociation enthalpies in kJ/mol, ±2 kJ/mol)

O=CCC=CCS + OO -> O + O=CCC=C(O)CS; broken H-C in O=CCC=CCS 455.3, O-O in OO 209.5; formed H-O in O 496.4, C-O in O=CCC=C(O)CS 466.2; ΔH 664.8 - 962.6 = -297.8 kJ/mol